Enthalpies of isomers, computed (isolated molecules, 298.15 K)

C8H13N (±0.8 kJ/mol):

| isomer | ΔH relative to the lowest isomer listed (kJ/mol) |
| --- | --- |
| C=C[C@H]1C[C@@H]1/C=C/CN | 0 |
| C=C[C@H]1C[C@H]1/C=C/CN | 2 |
| C=C[C@H]1C[C@H]1/C=C\CN | 5 |
| C=C[C@H]1C[C@@H]1/C=C\CN | 6 |

C11H13NO5 (±1.1 kJ/mol):

| isomer | ΔH relative to the lowest isomer listed (kJ/mol) |
| --- | --- |
| O=[N+]([O-])c1ccc(C[C@H](O)[C@@H](O)[C@H]2CO2)cc1 | 0 |
| O=[N+]([O-])c1ccc(C[C@H](O)[C@@H](O)[C@@H]2CO2)cc1 | 2 |
| O=[N+]([O-])c1ccc(C[C@H](O)[C@H](O)[C@H]2CO2)cc1 | 4 |
| O=[N+]([O-])c1ccc(C[C@H](O)[C@H](O)[C@@H]2CO2)cc1 | 6 |

C10H12N2O3 (±3 kJ/mol):

| isomer | ΔH relative to the lowest isomer listed (kJ/mol) |
| --- | --- |
| NC(=O)c1cccc(C(=O)NCCO)c1 | 0 |
| COC(=O)[C@H](N)NC(=O)c1ccccc1 | 34 |

C4H8N2Si (±1.4 kJ/mol):

| isomer | ΔH relative to the lowest isomer listed (kJ/mol) |
| --- | --- |
| Cc1cc([SiH3])n[nH]1 | 0 |
| C/N=C(\[SiH3])CC#N | 64 |

C9H12BN3O3 (±1.1 kJ/mol):

| isomer | ΔH relative to the lowest isomer listed (kJ/mol) |
| --- | --- |
| OB(O)[C@H]1CC[C@H](/C=N/c2cccnn2)O1 | 0 |
| OB(O)[C@H]1CC[C@@H](/C=N/c2cccnn2)O1 | 0 |
| OB(O)[C@H]1CC[C@@H](/C=N\c2cccnn2)O1 | 7 |

C9H10N4O3S (±1.1 kJ/mol):

| isomer | ΔH relative to the lowest isomer listed (kJ/mol) |
| --- | --- |
| NS(=O)(=O)C/C(=N\O)n1cc2ccccc2n1 | 0 |
| NS(=O)(=O)C/C(=N/O)n1cc2ccccc2n1 | 3 |